## Computed vibrations (isolated molecules, harmonic)

### Fc1ncccc1-c1ccc(C(F)(F)F)cc1, C12H7F4N

Harmonic vibrations (cm^-1): 7, 47, 59, 82, 132, 171, 208, 223, 275, 341, 390, 405, 414, 429, 479, 516, 545, 572, 579, 588, 614, 642, 649, 726, 755, 784, 795, 816, 856, 864, 870, 968, 980, 994, 998, 1022, 1041, 1092, 1096, 1131, 1137, 1180, 1207, 1211, 1233, 1285, 1308, 1317, 1336, 1346, 1359, 1432, 1480, 1492, 1564, 1612, 1629, 1651, 1670, 3188, 3191, 3195, 3204, 3214, 3218, 3220
Zero-point energy: 436.8 kJ/mol
Entropy at 298.15 K (vibrations below 60 cm^-1 counted as 60): 484.4 J/(mol K)
Rotational constants (GHz): 1.457, 0.202, 0.187

### CN(CCl)C(=O)O, C3H6ClNO2

Harmonic vibrations (cm^-1): 72, 80, 115, 166, 315, 396, 412, 540, 545, 616, 691, 786, 809, 959, 1059, 1144, 1162, 1208, 1321, 1330, 1351, 1451, 1471, 1503, 1508, 1536, 1807, 3047, 3118, 3124, 3185, 3219, 3814
Zero-point energy: 262.3 kJ/mol
Entropy at 298.15 K (vibrations below 60 cm^-1 counted as 60): 369.3 J/(mol K)
Rotational constants (GHz): 3.482, 1.517, 1.221

### FC(F)(F)[C@@H]1CCC[C@H](C2CC2)N1, C9H14F3N

Harmonic vibrations (cm^-1): 56, 66, 101, 124, 143, 196, 258, 261, 305, 321, 380, 406, 449, 477, 508, 535, 574, 598, 702, 782, 809, 836, 844, 855, 882, 894, 936, 937, 977, 994, 1007, 1050, 1077, 1079, 1117, 1137, 1139, 1165, 1178, 1187, 1202, 1208, 1219, 1222, 1257, 1296, 1313, 1316, 1341, 1360, 1375, 1387, 1405, 1415, 1453, 1473, 1481, 1492, 1503, 1507, 1520, 2898, 2946, 3024, 3036, 3056, 3087, 3092, 3111, 3140, 3146, 3166, 3228, 3241, 3518
Zero-point energy: 596.8 kJ/mol
Entropy at 298.15 K (vibrations below 60 cm^-1 counted as 60): 452.2 J/(mol K)
Rotational constants (GHz): 1.364, 0.477, 0.389

### CS/C=C/C(=O)OCc1ccc(F)cc1, C11H11FO2S

Harmonic vibrations (cm^-1): 21, 23, 45, 74, 112, 116, 156, 200, 225, 244, 260, 268, 362, 380, 404, 422, 426, 484, 495, 572, 645, 703, 709, 731, 738, 782, 832, 843, 851, 862, 873, 880, 963, 971, 982, 985, 994, 1010, 1036, 1052, 1117, 1178, 1243, 1250, 1265, 1283, 1297, 1309, 1322, 1349, 1359, 1409, 1452, 1476, 1491, 1498, 1554, 1626, 1645, 1659, 1762, 3048, 3090, 3139, 3150, 3156, 3182, 3191, 3201, 3216, 3218, 3222
Zero-point energy: 520.9 kJ/mol
Entropy at 298.15 K (vibrations below 60 cm^-1 counted as 60): 509.2 J/(mol K)
Rotational constants (GHz): 1.014, 0.206, 0.196

### CS/C=C\C(=O)OCc1ccc(F)cc1, C11H11FO2S

Harmonic vibrations (cm^-1): 17, 32, 54, 64, 104, 116, 133, 159, 221, 238, 249, 299, 362, 383, 414, 423, 432, 491, 542, 612, 645, 681, 702, 726, 745, 780, 789, 815, 832, 850, 872, 937, 957, 963, 975, 984, 1000, 1010, 1031, 1037, 1117, 1177, 1187, 1235, 1247, 1266, 1289, 1322, 1350, 1357, 1391, 1420, 1452, 1482, 1490, 1497, 1554, 1619, 1646, 1659, 1746, 3052, 3087, 3145, 3147, 3152, 3167, 3181, 3202, 3215, 3218, 3220
Zero-point energy: 520.2 kJ/mol
Entropy at 298.15 K (vibrations below 60 cm^-1 counted as 60): 512.6 J/(mol K)
Rotational constants (GHz): 1.098, 0.218, 0.197

### Fc1ccc(CC(=S)c2ccc(Cl)cc2)cc1, C14H10ClFS

Harmonic vibrations (cm^-1): 14, 21, 44, 65, 88, 130, 178, 230, 262, 291, 304, 358, 390, 411, 420, 422, 452, 465, 493, 521, 577, 638, 641, 651, 714, 725, 768, 778, 832, 833, 842, 851, 863, 903, 955, 970, 979, 997, 1027, 1035, 1038, 1112, 1122, 1128, 1168, 1179, 1203, 1205, 1221, 1267, 1285, 1307, 1321, 1326, 1341, 1352, 1433, 1448, 1484, 1526, 1552, 1608, 1633, 1643, 1659, 3042, 3103, 3172, 3183, 3201, 3208, 3215, 3216, 3216, 3224
Zero-point energy: 523.2 kJ/mol
Entropy at 298.15 K (vibrations below 60 cm^-1 counted as 60): 512.3 J/(mol K)
Rotational constants (GHz): 0.474, 0.228, 0.173